## Computed conformers (isolated molecules, atoms numbered as in the SMILES, hydrogens last, from a machine-learned potential, ±0.1 kcal/mol)

### C[C@@H]1C[C@H](CO)CCS[C@@H]1S

conformer: shape | energy above the lowest (kcal/mol)
1: C3-C4-C5-O6 62°; C4-C5-O6-H21 65°; S9-C10-S11-H27 44° | 0.00
2: C3-C4-C5-O6 -180°; C4-C5-O6-H21 -64°; S9-C10-S11-H27 43° | 0.65
3: C3-C4-C5-O6 62°; C4-C5-O6-H21 67°; S9-C10-S11-H27 -95° | 1.65
4: C3-C4-C5-O6 64°; C4-C5-O6-H21 -176°; S9-C10-S11-H27 -54° | 1.69
5: C3-C4-C5-O6 -179°; C4-C5-O6-H21 -65°; S9-C10-S11-H27 176° | 1.74

### C[C@@H]1C[C@H](CO)CCS[C@H]1S

1: C3-C4-C5-O6 60°; C4-C5-O6-H21 66°; S9-C10-S11-H27 -50° | 0.00
2: C3-C4-C5-O6 -60°; C4-C5-O6-H21 179°; S9-C10-S11-H27 -46° | 0.30
3: C3-C4-C5-O6 -62°; C4-C5-O6-H21 68°; S9-C10-S11-H27 -45° | 0.56
4: C3-C4-C5-O6 65°; C4-C5-O6-H21 -176°; S9-C10-S11-H27 62° | 0.62
5: C3-C4-C5-O6 180°; C4-C5-O6-H21 -179°; S9-C10-S11-H27 -45° | 0.69

### CC#C/C=C/OC[S@@](C)=O

1: C4-C5-O6-C7 -6°; C5-O6-C7-S8 80°; O6-C7-S8-C9 62° | 0.00
2: C4-C5-O6-C7 18°; C5-O6-C7-S8 -84°; O6-C7-S8-C9 -27° | 0.27
3: C4-C5-O6-C7 1°; C5-O6-C7-S8 178°; O6-C7-S8-C9 65° | 0.27
4: C4-C5-O6-C7 -171°; C5-O6-C7-S8 76°; O6-C7-S8-C9 64° | 0.44
5: C4-C5-O6-C7 -170°; C5-O6-C7-S8 79°; O6-C7-S8-C9 64° | 0.44

### CC#C/C=C\OC[S@@](C)=O

1: C4-C5-O6-C7 -6°; C5-O6-C7-S8 83°; O6-C7-S8-C9 75° | 0.00
2: C4-C5-O6-C7 169°; C5-O6-C7-S8 -73°; O6-C7-S8-C9 -45° | 0.34
3: C4-C5-O6-C7 -158°; C5-O6-C7-S8 77°; O6-C7-S8-C9 60° | 0.84
4: C4-C5-O6-C7 -152°; C5-O6-C7-S8 75°; O6-C7-S8-C9 58° | 0.85
5: C4-C5-O6-C7 -154°; C5-O6-C7-S8 79°; O6-C7-S8-C9 60° | 0.87